## Enthalpies of isomers (calculated, isolated molecules, 298.15 K)

### C9H17O2P (±0.9 kJ/mol)

{"isomer": "CC(=O)O[C@H]1CC[C@H](P(C)C)C1", "delta_h_relative_to_the_lowest_isomer_listed_kj_per_mol": 0}
{"isomer": "CC(=O)O[C@H]1CC[C@@H](P(C)C)C1", "delta_h_relative_to_the_lowest_isomer_listed_kj_per_mol": 1}

### C10H20N2O (±2 kJ/mol)

{"isomer": "CN[C@H]1C[C@H]2CCN[C@H]2[C@@H]1CCO", "delta_h_relative_to_the_lowest_isomer_listed_kj_per_mol": 0}
{"isomer": "CCO[C@]12CCCN[C@H]1CCNC2", "delta_h_relative_to_the_lowest_isomer_listed_kj_per_mol": 10}
{"isomer": "CC[C@H](CN)[C@]12CC[C@H]1COCN2", "delta_h_relative_to_the_lowest_isomer_listed_kj_per_mol": 78}